Bond lengths and angles (calculated, gas phase, atoms numbered as in the SMILES, hydrogens last)

**ClCC1C=CC=C1**

bond: length (Å)
- Cl1-C2: 1.789
- C2-C3: 1.520
- C3-C4: 1.505
- C4=C5: 1.345
- C5-C6: 1.466
- C6=C7: 1.345
- C7-C3: 1.503

angle: value (degrees)
- Cl1-C2-C3: 111.4
- C2-C3-C4: 111.3
- C2-C3-C7: 113.7
- C4-C3-C7: 102.7
- C3-C4-C5: 109.4
- C4-C5-C6: 109.1
- C5-C6-C7: 109.2
- C6-C7-C3: 109.5

**FC(F)(F)C1C=CC=C1**

bond: length (Å)
- F1-C2: 1.340
- C2-F3: 1.334
- C2-F4: 1.340
- C2-C5: 1.510
- C5-C6: 1.504
- C6=C7: 1.343
- C7-C8: 1.468
- C8=C9: 1.343
- C9-C5: 1.504

angle: value (degrees)
- F1-C2-F3: 107.3
- F1-C2-F4: 107.1
- F1-C2-C5: 111.1
- F3-C2-F4: 107.3
- F3-C2-C5: 112.6
- F4-C2-C5: 111.2
- C2-C5-C6: 113.2
- C2-C5-C9: 113.1
- C6-C5-C9: 103.3
- C5-C6-C7: 108.9
- C6-C7-C8: 109.4
- C7-C8-C9: 109.4
- C8-C9-C5: 108.9

**FCC1C=CC=C1**

bond: length (Å)
- F1-C2: 1.389
- C2-C3: 1.516
- C3-C4: 1.503
- C4=C5: 1.346
- C5-C6: 1.466
- C6=C7: 1.346
- C7-C3: 1.502

angle: value (degrees)
- F1-C2-C3: 109.7
- C2-C3-C4: 111.4
- C2-C3-C7: 112.8
- C4-C3-C7: 102.9
- C3-C4-C5: 109.4
- C4-C5-C6: 109.2
- C5-C6-C7: 109.1
- C6-C7-C3: 109.5

**N#CCC1C=CC=C1**

bond: length (Å)
- N1#C2: 1.156
- C2-C3: 1.463
- C3-C4: 1.536
- C4-C5: 1.503
- C5=C6: 1.345
- C6-C7: 1.467
- C7=C8: 1.345
- C8-C4: 1.503

angle: value (degrees)
- N1-C2-C3: 178.1
- C2-C3-C4: 111.5
- C3-C4-C5: 113.2
- C3-C4-C8: 112.3
- C5-C4-C8: 102.8
- C4-C5-C6: 109.4
- C5-C6-C7: 109.2
- C6-C7-C8: 109.2
- C7-C8-C4: 109.4